**Computed heats of reaction (gas phase, 298.15 K, machine-learned potential, ±0.7 kcal/mol)**

reaction	type	heat of reaction (kcal/mol)	Gibbs energy of reaction (kcal/mol)	log10 K
C=CC(OC=COC(C)=O)c1ccc(N)cc1 + O[N+](=O)[O-] (nitric acid) → C=CC(OC=COC(C)=O)c1ccc(N)cc1[N+](=O)[O-] + O (water)	nitration of the aromatic ring with nitric acid	-26.8	-24.8	18.2
N#CCCCCCF + C (methane) → CC#N (acetonitrile) + CCCCCF	exchange of groups with methane	2.3	1.0	-0.7
CC(=O)OCC(O)C(O)C(C)=O → CC(=O)OCC(=O)C(O)C(C)=O + [H][H] (hydrogen)	loss of hydrogen from the alcohol	16.8	6.5	-4.8
O=[N+]([O-])C1CCC1C1CCC1 + [H][H] (hydrogen) → O=[N+]([O-])CCCCC1CCC1	opening of the four-membered ring with hydrogen	-30.2	-22.5	16.5
O=C(O)CC1CCC(c2ccccc2)C1 → CC1CCC(c2ccccc2)C1 + O=C=O (carbon dioxide)	loss of carbon dioxide	-6.4	-17.2	12.6
O=CCC=CBr + C=CC=C (1,3-butadiene) → O=CCC1CC=CCC1Br	Diels-Alder reaction with 1,3-butadiene	-43.7	-28.3	20.7